Bonds broken and formed, calculated (isolated molecules, 298.15 K, bond dissociation enthalpies in kcal/mol, ±0.6 kcal/mol)

C#Cc1ccc(Br)o1 + N (ammonia) → C#CN (aminoacetylene) + Brc1ccco1 (2-bromofuran); broken C-C in C#Cc1ccc(Br)o1 147.0, N-H in N (ammonia) 107.2; formed C-N in C#CN (aminoacetylene) 120.8, C-H in Brc1ccco1 (2-bromofuran) 120.5; ΔH 254.2 - 241.3 = 12.9 kcal/mol

CCC(=O)C[N+](=O)[O-] + CCl (chloromethane) → C (methane) + CCC(=O)C(Cl)[N+](=O)[O-]; broken H-C in CCC(=O)C[N+](=O)[O-] 96.2, C-Cl in CCl (chloromethane) 83.6; formed H-C in C (methane) 104.7, C-Cl in CCC(=O)C(Cl)[N+](=O)[O-] 72.8; ΔH 179.8 - 177.5 = 2.3 kcal/mol

COC(=O)C1NC1c1ccc(F)cc1 + Cl (hydrogen chloride) → COC(=O)C1NC1c1ccc(F)cc1Cl + [H][H] (hydrogen); broken C-H in COC(=O)C1NC1c1ccc(F)cc1 113.2, Cl-H in Cl (hydrogen chloride) 103.0; formed C-Cl in COC(=O)C1NC1c1ccc(F)cc1Cl 96.9, H-H in [H][H] (hydrogen) 104.1; ΔH 216.2 - 201.0 = 15.2 kcal/mol

C#CCC1C=CC(P(C)C)C=C1 + ClCl (chlorine) → CP(C)C1C=CC(CCl)C=C1 + C#CCl (chloroacetylene); broken C-C in C#CCC1C=CC(P(C)C)C=C1 126.1, Cl-Cl in ClCl (chlorine) 57.8; formed C-Cl in CP(C)C1C=CC(CCl)C=C1 85.7, C-Cl in C#CCl (chloroacetylene) 109.6; ΔH 183.9 - 195.3 = -11.4 kcal/mol

CSCOC(=O)C(N)C=O + CCl (chloromethane) → CSCOC(=O)C(N)C(C)=O + Cl (hydrogen chloride); broken C-H in CSCOC(=O)C(N)C=O 89.9, C-Cl in CCl (chloromethane) 83.6; formed C-C in CSCOC(=O)C(N)C(C)=O 85.3, H-Cl in Cl (hydrogen chloride) 103.0; ΔH 173.5 - 188.3 = -14.8 kcal/mol

CC(=O)NC1CCC(c2cccs2)C1=O + Cl (hydrogen chloride) → CC(=O)NC1CCC(c2cc(Cl)cs2)C1=O + [H][H] (hydrogen); broken C-H in CC(=O)NC1CCC(c2cccs2)C1=O 115.4, Cl-H in Cl (hydrogen chloride) 103.0; formed C-Cl in CC(=O)NC1CCC(c2cc(Cl)cs2)C1=O 97.9, H-H in [H][H] (hydrogen) 104.1; ΔH 218.4 - 202.0 = 16.4 kcal/mol